Enthalpies of isomers of C4H10, computed (isolated molecules, 298.15 K, ±0.9 kJ/mol)

| isomer | enthalpy above the lowest of these (kJ/mol) |
| --- | --- |
| isobutane (CC(C)C) | 0 |
| butane (CCCC) | 8 |